Geometry of C=CCC/C=C\SC, C7H12S (calculated, gas phase, Å, at the energy minimum)

Rotational constants (GHz): 3.110, 0.879, 0.771

20
C=CCC/C=C\SC C7H12S
C -0.426 0.752 -1.999
C 0.116 -0.367 -2.479
C 0.311 -1.649 -1.725
C -0.033 -1.595 -0.240
C 0.934 -0.770 0.549
C 0.617 0.121 1.492
S -1.023 0.465 2.006
C -0.772 2.117 2.679
H -0.767 0.837 -0.976
H -0.538 1.621 -2.631
H 0.442 -0.383 -3.514
H 1.351 -1.971 -1.841
H -0.290 -2.426 -2.207
H -1.049 -1.219 -0.099
H -0.026 -2.617 0.152
H 1.989 -0.924 0.343
H 1.389 0.664 2.023
H -0.470 2.812 1.900
H -0.029 2.096 3.473
H -1.725 2.436 3.095